## Enthalpies of homolysis, calculated (isolated molecules, 298.15 K, ±2 kJ/mol)

### C=CCOC(=O)C(N)[N+](=O)[O-]

| bond | radicals formed | enthalpy of homolysis (kJ/mol) |
| --- | --- | --- |
| C-H | [CH]=CCOC(=O)C(N)[N+](=O)[O-] + hydrogen atom ([H]) | 468 |
| C-H | C=[C]COC(=O)C(N)[N+](=O)[O-] + hydrogen atom ([H]) | 457 |
| N-H | C=CCOC(=O)C([NH])[N+](=O)[O-] + hydrogen atom ([H]) | 448 |
| C-O | C=CC[O] + NC([C]=O)[N+](=O)[O-] | 429 |
| C-C | vinyl radical ([CH]=C) + [CH2]OC(=O)C(N)[N+](=O)[O-] | 421 |
| C-N | C=CCOC(=O)[CH][N+](=O)[O-] + amino radical ([NH2]) | 379 |
| C-H | C=C[CH]OC(=O)C(N)[N+](=O)[O-] + hydrogen atom ([H]) | 355 |
| C-H | C=CCOC(=O)[C](N)[N+](=O)[O-] + hydrogen atom ([H]) | 340 |
| C-O | allyl radical ([CH2]C=C) + NC(C([O])=O)[N+](=O)[O-] | 329 |
| C-C | C=CCO[C]=O + N[CH][N+](=O)[O-] | 310 |
| C-N | C=CCOC(=O)[CH]N + O=[N+][O-] | 176 |

### CCNC(=O)OCCc1ccccc1

| bond | radicals formed | enthalpy of homolysis (kJ/mol) |
| --- | --- | --- |
| C-H | CCNC(=O)OCCc1cc[c]cc1 + hydrogen atom ([H]) | 472 |
| C-H | CCNC(=O)OCCc1c[c]ccc1 + hydrogen atom ([H]) | 471 |
| C-H | CCNC(=O)OCCc1[c]cccc1 + hydrogen atom ([H]) | 470 |
| N-H | CC[N]C(=O)OCCc1ccccc1 + hydrogen atom ([H]) | 449 |
| C-C | [CH2]COC(=O)NCC + phenyl radical ([c]1ccccc1) | 436 |
| C-H | [CH2]CNC(=O)OCCc1ccccc1 + hydrogen atom ([H]) | 428 |
| C-N | CC[NH] + O=[C]OCCc1ccccc1 | 426 |
| C-O | CCN[C]=O + [O]CCc1ccccc1 | 417 |
| C-H | CCNC(=O)O[CH]Cc1ccccc1 + hydrogen atom ([H]) | 412 |
| C-N | ethyl radical ([CH2]C) + [NH]C(=O)OCCc1ccccc1 | 402 |
| C-H | C[CH]NC(=O)OCCc1ccccc1 + hydrogen atom ([H]) | 391 |
| C-O | CCNC([O])=O + [CH2]Cc1ccccc1 | 378 |
| C-H | CCNC(=O)OC[CH]c1ccccc1 + hydrogen atom ([H]) | 377 |
| C-C | methyl radical ([CH3]) + [CH2]NC(=O)OCCc1ccccc1 | 352 |
| C-C | [CH2]OC(=O)NCC + benzyl radical ([CH2]c1ccccc1) | 325 |

### CC(=O)CC(N)CC(C)(C)C

| bond | radicals formed | enthalpy of homolysis (kJ/mol) |
| --- | --- | --- |
| C-H | [CH2]C(C)(C)CC(N)CC(C)=O + hydrogen atom ([H]) | 425 |
| N-H | CC(=O)CC([NH])CC(C)(C)C + hydrogen atom ([H]) | 418 |
| C-H | CC(=O)CC(N)[CH]C(C)(C)C + hydrogen atom ([H]) | 412 |
| C-H | [CH2]C(=O)CC(N)CC(C)(C)C + hydrogen atom ([H]) | 403 |
| C-H | CC(=O)[CH]C(N)CC(C)(C)C + hydrogen atom ([H]) | 387 |
| C-H | CC(=O)C[C](N)CC(C)(C)C + hydrogen atom ([H]) | 372 |
| C-C | acetyl radical (C[C]=O) + [CH2]C(N)CC(C)(C)C | 354 |
| C-C | methyl radical ([CH3]) + CC(C)(C)CC(N)C[C]=O | 353 |
| C-N | CC(=O)C[CH]CC(C)(C)C + amino radical ([NH2]) | 352 |
| C-C | [CH2]C(N)CC(C)=O + tert-butyl radical (C[C](C)C) | 352 |
| C-C | C[C](C)CC(N)CC(C)=O + methyl radical ([CH3]) | 351 |
| C-C | CC(=O)C[CH]N + [CH2]C(C)(C)C | 335 |
| C-C | [CH2]C(C)=O + CC(C)(C)C[CH]N | 318 |

### NCC(=O)NCCF

| bond | radicals formed | enthalpy of homolysis (kJ/mol) |
| --- | --- | --- |
| C-F | [CH2]CNC(=O)CN + fluorine atom ([F]) | 477 |
| N-H | NCC(=O)[N]CCF + hydrogen atom ([H]) | 462 |
| C-H | NCC(=O)NC[CH]F + hydrogen atom ([H]) | 422 |
| N-H | [NH]CC(=O)NCCF + hydrogen atom ([H]) | 418 |
| C-N | [NH]C(=O)CN + [CH2]CF | 414 |
| C-N | NC[C]=O + [NH]CCF | 413 |
| C-H | NCC(=O)N[CH]CF + hydrogen atom ([H]) | 389 |
| C-C | [CH2]NC(=O)CN + [CH2]F | 359 |
| C-N | amino radical ([NH2]) + [CH2]C(=O)NCCF | 352 |
| C-C | [CH2]N + O=[C]NCCF | 348 |
| C-H | N[CH]C(=O)NCCF + hydrogen atom ([H]) | 347 |

### O=[N+]([O-])c1ccc(CSSCc2cccs2)cc1

| bond | radicals formed | enthalpy of homolysis (kJ/mol) |
| --- | --- | --- |
| C-H | O=[N+]([O-])c1ccc(CSSCc2cc[c]s2)cc1 + hydrogen atom ([H]) | 493 |
| C-H | O=[N+]([O-])c1ccc(CSSCc2[c]ccs2)cc1 + hydrogen atom ([H]) | 485 |
| C-H | O=[N+]([O-])c1ccc(CSSCc2c[c]cs2)cc1 + hydrogen atom ([H]) | 484 |
| C-H | O=[N+]([O-])c1[c]cc(CSSCc2cccs2)cc1 + hydrogen atom ([H]) | 483 |
| C-H | O=[N+]([O-])c1c[c]c(CSSCc2cccs2)cc1 + hydrogen atom ([H]) | 475 |
| C-C | [CH2]SSCc1ccc([N+](=O)[O-])cc1 + [c]1cccs1 | 439 |
| C-C | O=[N+]([O-])c1cc[c]cc1 + [CH2]SSCc1cccs1 | 420 |
| C-H | O=[N+]([O-])c1ccc([CH]SSCc2cccs2)cc1 + hydrogen atom ([H]) | 360 |
| C-H | O=[N+]([O-])c1ccc(CSS[CH]c2cccs2)cc1 + hydrogen atom ([H]) | 340 |
| C-N | O=[N+][O-] + [c]1ccc(CSSCc2cccs2)cc1 | 311 |
| S-S | O=[N+]([O-])c1ccc(C[S])cc1 + [S]Cc1cccs1 | 299 |
| C-S | [CH2]c1ccc([N+](=O)[O-])cc1 + [S]SCc1cccs1 | 207 |
| C-S | O=[N+]([O-])c1ccc(CS[S])cc1 + [CH2]c1cccs1 | 200 |

### Fc1ccnc(S)c1

| bond | radicals formed | enthalpy of homolysis (kJ/mol) |
| --- | --- | --- |
| C-F | fluorine atom ([F]) + Sc1c[c]ccn1 | 528 |
| C-H | Fc1[c]cnc(S)c1 + hydrogen atom ([H]) | 488 |
| C-H | Fc1[c]c(S)ncc1 + hydrogen atom ([H]) | 486 |
| C-H | Fc1c[c]nc(S)c1 + hydrogen atom ([H]) | 453 |
| S-H | Fc1ccnc([S])c1 + hydrogen atom ([H]) | 364 |
| C-S | Fc1c[c]ncc1 + sulfanyl radical ([SH]) | 356 |

### FC(F)(F)Oc1ccc(Oc2ccccc2)cc1

| bond | radicals formed | enthalpy of homolysis (kJ/mol) |
| --- | --- | --- |
| C-F | fluorine atom ([F]) + F[C](F)Oc1ccc(Oc2ccccc2)cc1 | 534 |
| C-H | FC(F)(F)Oc1[c]cc(Oc2ccccc2)cc1 + hydrogen atom ([H]) | 480 |
| C-H | FC(F)(F)Oc1c[c]c(Oc2ccccc2)cc1 + hydrogen atom ([H]) | 477 |
| C-H | FC(F)(F)Oc1ccc(Oc2[c]cccc2)cc1 + hydrogen atom ([H]) | 476 |
| C-H | FC(F)(F)Oc1ccc(Oc2cc[c]cc2)cc1 + hydrogen atom ([H]) | 475 |
| C-H | FC(F)(F)Oc1ccc(Oc2c[c]ccc2)cc1 + hydrogen atom ([H]) | 472 |
| C-O | [O]C(F)(F)F + [c]1ccc(Oc2ccccc2)cc1 | 465 |
| C-O | FC(F)(F)Oc1cc[c]cc1 + phenoxy radical ([O]c1ccccc1) | 340 |
| C-O | [O]c1ccc(OC(F)(F)F)cc1 + phenyl radical ([c]1ccccc1) | 338 |
| C-O | F[C](F)F + [O]c1ccc(Oc2ccccc2)cc1 | 330 |

### CCNC(=O)CON=O

| bond | radicals formed | enthalpy of homolysis (kJ/mol) |
| --- | --- | --- |
| N-H | CC[N]C(=O)CON=O + hydrogen atom ([H]) | 461 |
| C-H | [CH2]CNC(=O)CON=O + hydrogen atom ([H]) | 428 |
| C-N | CC[NH] + O=[C]CON=O | 417 |
| C-N | ethyl radical ([CH2]C) + [NH]C(=O)CON=O | 415 |
| C-H | C[CH]NC(=O)CON=O + hydrogen atom ([H]) | 389 |
| C-H | CCNC(=O)[CH]ON=O + hydrogen atom ([H]) | 384 |
| C-C | CCN[C]=O + [CH2]ON=O | 357 |
| C-C | methyl radical ([CH3]) + [CH2]NC(=O)CON=O | 351 |
| C-O | [CH2]C(=O)NCC + [O]N=O | 235 |
| N-O | CCNC(=O)C[O] + [N]=O | 167 |